Calculated positions (nm), a molecule relaxed and distorted. Atoms in the order of the SMILES, hydrogens last

**CC(=O)CC(=O)C(=O)CCCO**

482.1 kJ/mol higher:
atom  x (nm)   y (nm)   z (nm)
C1    -0.2353  -0.0541  -0.1540
C2    -0.2019  -0.0881  -0.0065
O3    -0.1886  -0.1968  0.0275
C4    -0.1977  0.0183   0.0699
C5    -0.0739  0.0931   0.0353
O6    -0.0558  0.1792   -0.0445
C7    0.0519   0.0929   0.1542
O8    0.0507   0.0356   0.2672
C9    0.1802   0.1163   0.0927
C10   0.2157   0.0562   -0.0371
C11   0.2062   -0.0910  -0.0317
O12   0.0716   -0.1112  -0.0219
H13   -0.1726  0.0144   -0.2144
H14   -0.2601  -0.1464  -0.2019
H15   -0.3440  -0.0354  -0.1462
H16   -0.2040  -0.0254  0.1841
H17   -0.2850  0.1029   0.0615
H18   0.2478   0.1017   0.1614
H19   0.1815   0.2385   0.0816
H20   0.3355   0.0706   -0.0588
H21   0.1674   0.0990   -0.1290
H22   0.2484   -0.1414  -0.1028
H23   0.2586   -0.1238  0.0560
H24   0.0691   -0.2014  -0.0207

Relaxed:
atom  x (nm)   y (nm)   z (nm)
C1    -0.2426  -0.0675  -0.1575
C2    -0.2105  -0.0973  -0.0139
O3    -0.1957  -0.2099  0.0280
C4    -0.1994  0.0229   0.0794
C5    -0.0755  0.1038   0.0484
O6    -0.0688  0.1836   -0.0423
C7    0.0450   0.0838   0.1412
O8    0.0279   0.0390   0.2522
C9    0.1793   0.1296   0.0901
C10   0.2252   0.0596   -0.0383
C11   0.2078   -0.0904  -0.0315
O12   0.0675   -0.1145  -0.0336
H13   -0.1765  0.0103   -0.1954
H14   -0.2338  -0.1581  -0.2168
H15   -0.3445  -0.0292  -0.1637
H16   -0.1962  -0.0129  0.1819
H17   -0.2853  0.0880   0.0630
H18   0.2500   0.1121   0.1711
H19   0.1730   0.2370   0.0720
H20   0.3301   0.0835   -0.0554
H21   0.1685   0.0970   -0.1235
H22   0.2557   -0.1386  -0.1169
H23   0.2521   -0.1303  0.0603
H24   0.0468   -0.2017  0.0013